Geometry, computed (isolated molecules, Å, at the energy minimum):

24
C12H11N
C -0.4371 -0.0961 -1.9649
H -2.6034 -0.5783 -0.4043
C 0.2713 -3.0477 0.3174
H 0.2722 1.9820 -2.1485
C -1.9472 -2.2439 0.7795
C -1.7964 -1.2715 -0.2032
C 1.3721 2.9360 1.5570
C 1.9068 4.1989 1.9489
C 0.4173 -2.0736 -0.6640
H 1.1503 3.4537 -0.4628
C -0.6143 -1.1762 -0.9354
H -1.0282 -3.8936 1.8029
H 1.0787 -3.7393 0.5133
H 0.2142 -0.4523 -2.7674
H -1.3974 0.1273 -2.4372
H 1.3403 -2.0069 -1.2258
H -2.8719 -2.3071 1.3357
H 1.2606 2.1907 2.3325
C 1.0222 2.6791 0.2842
C -0.9120 -3.1344 1.0428
N 2.3421 5.2213 2.2785
C 0.4766 1.4120 -0.1499
H 0.3492 0.6360 0.5962
C 0.1338 1.1839 -1.4254

Structure: N#C/C=C/C=C/Cc1ccccc1

24
C12H11N
H -1.1951 -0.8371 2.7776
C -0.6714 -1.0867 1.8627
C 0.7274 2.7809 -2.4890
H 2.8553 3.0185 -2.3480
H -1.3647 2.3026 -2.4137
C 1.2288 -0.4881 0.2770
H 0.5996 3.5967 -3.1861
H 3.1435 1.1547 -0.7575
C 1.0572 0.6680 -0.6836
C -0.3762 2.0526 -2.0548
H -1.0746 0.4511 -0.8108
C 1.9933 2.4556 -2.0188
C -2.9498 -2.7096 2.7140
H -2.5710 -3.8040 0.9144
H 0.6332 0.5113 2.1338
C 2.1549 1.4049 -1.1204
H 1.0074 -1.4235 -0.2365
C 0.3765 -0.3283 1.4980
C -1.1778 -2.2223 1.1221
H -0.6952 -2.4945 0.1936
C -2.2299 -2.9699 1.5083
H 2.2757 -0.5375 0.5817
C -0.2115 1.0064 -1.1560
N -3.5359 -2.5015 3.6920

Structure: N#C/C=C\C=C/Cc1ccccc1